## Computed enthalpies of homolysis of O=[N+]([O-])CCCO (gas phase, 298.15 K, machine-learned potential, ±0.019 eV)

| bond | radicals formed | enthalpy of homolysis (eV) |
| --- | --- | --- |
| C-C | [CH2][N+](=O)[O-] + [CH2]CO | 3.974 |
| C-C | [CH2]C[N+](=O)[O-] + [CH2]O | 3.843 |
| C-O | [CH2]CC[N+](=O)[O-] + [OH] (hydroxyl radical) | 4.126 |
| C-H | O=[N+]([O-])[CH]CCO + [H] (hydrogen atom) | 4.201 |
| C-H | O=[N+]([O-])C[CH]CO + [H] (hydrogen atom) | 4.329 |
| C-H | O=[N+]([O-])CC[CH]O + [H] (hydrogen atom) | 4.130 |
| O-H | [O]CCC[N+](=O)[O-] + [H] (hydrogen atom) | 4.577 |
| C-N | O=[N+][O-] + [CH2]CCO | 2.730 |